**Calculated bond strengths (gas phase, 298.15 K, ±2 kJ/mol)**

**NCC1CCCC(S)N1**

| bond | radicals formed | bond dissociation enthalpy (kJ/mol) |
| --- | --- | --- |
| C-N | [NH2] (amino radical) + [CH2]C1CCCC(S)N1 | 366 |
| C-C | [CH2]N + SC1CCC[CH]N1 | 325 |
| C-S | NCC1CCC[CH]N1 + [SH] (sulfanyl radical) | 289 |
| N-H | [NH]CC1CCCC(S)N1 + [H] (hydrogen atom) | 417 |
| C-H | N[CH]C1CCCC(S)N1 + [H] (hydrogen atom) | 386 |
| C-H | NC[C]1CCCC(S)N1 + [H] (hydrogen atom) | 380 |
| C-H | NCC1[CH]CCC(S)N1 + [H] (hydrogen atom) | 422 |
| C-H | NCC1C[CH]CC(S)N1 + [H] (hydrogen atom) | 414 |
| C-H | NCC1CC[CH]C(S)N1 + [H] (hydrogen atom) | 417 |
| C-H | NCC1CCC[C](S)N1 + [H] (hydrogen atom) | 369 |
| S-H | NCC1CCCC([S])N1 + [H] (hydrogen atom) | 364 |
| N-H | NCC1CCCC(S)[N]1 + [H] (hydrogen atom) | 406 |

**C=CCCC(=O)C=C**

| bond | radicals formed | bond dissociation enthalpy (kJ/mol) |
| --- | --- | --- |
| C-C | [CH]=C (vinyl radical) + [CH2]CC(=O)C=C | 420 |
| C-C | [CH2]C=C (allyl radical) + [CH2]C(=O)C=C | 292 |
| C-C | [CH2]CC=C + C=C[C]=O | 351 |
| C-C | C=CCC[C]=O + [CH]=C (vinyl radical) | 398 |
| C-H | [CH]=CCCC(=O)C=C + [H] (hydrogen atom) | 466 |
| C-H | C=[C]CCC(=O)C=C + [H] (hydrogen atom) | 451 |
| C-H | C=C[CH]CC(=O)C=C + [H] (hydrogen atom) | 358 |
| C-H | C=CC[CH]C(=O)C=C + [H] (hydrogen atom) | 383 |
| C-H | C=[C]C(=O)CCC=C + [H] (hydrogen atom) | 454 |
| C-H | [CH]=CC(=O)CCC=C + [H] (hydrogen atom) | 464 |

**FC(F)(F)c1cccnc1-c1ccccc1**

| bond | radicals formed | bond dissociation enthalpy (kJ/mol) |
| --- | --- | --- |
| C-F | [F] (fluorine atom) + F[C](F)c1cccnc1-c1ccccc1 | 497 |
| C-C | F[C](F)F + [c]1cccnc1-c1ccccc1 | 436 |
| C-C | FC(F)(F)c1[c]nccc1 + [c]1ccccc1 (phenyl radical) | 464 |
| C-H | FC(F)(F)c1[c]ccnc1-c1ccccc1 + [H] (hydrogen atom) | 473 |
| C-H | FC(F)(F)c1c[c]cnc1-c1ccccc1 + [H] (hydrogen atom) | 477 |
| C-H | FC(F)(F)c1cc[c]nc1-c1ccccc1 + [H] (hydrogen atom) | 449 |
| C-H | FC(F)(F)c1cccnc1-c1[c]cccc1 + [H] (hydrogen atom) | 470 |
| C-H | FC(F)(F)c1cccnc1-c1c[c]ccc1 + [H] (hydrogen atom) | 472 |
| C-H | FC(F)(F)c1cccnc1-c1cc[c]cc1 + [H] (hydrogen atom) | 472 |

**O=C(O)c1cccc(C=CCCO)c1**

| bond | radicals formed | bond dissociation enthalpy (kJ/mol) |
| --- | --- | --- |
| C-O | O=[C]c1cccc(C=CCCO)c1 + [OH] (hydroxyl radical) | 459 |
| C-C | O=[C]O + OCCC=Cc1c[c]ccc1 | 447 |
| C-C | O=C(O)c1c[c]ccc1 + [CH]=CCCO | 491 |
| C-C | [CH]=Cc1cccc(C(=O)O)c1 + [CH2]CO | 428 |
| C-C | [CH2]C=Cc1cccc(C(=O)O)c1 + [CH2]O | 288 |
| C-O | [CH2]CC=Cc1cccc(C(=O)O)c1 + [OH] (hydroxyl radical) | 399 |
| O-H | [O]C(=O)c1cccc(C=CCCO)c1 + [H] (hydrogen atom) | 458 |
| C-H | O=C(O)c1[c]ccc(C=CCCO)c1 + [H] (hydrogen atom) | 478 |
| C-H | O=C(O)c1c[c]cc(C=CCCO)c1 + [H] (hydrogen atom) | 473 |
| C-H | O=C(O)c1cc[c]c(C=CCCO)c1 + [H] (hydrogen atom) | 473 |
| C-H | O=C(O)c1cccc([C]=CCCO)c1 + [H] (hydrogen atom) | 439 |
| C-H | O=C(O)c1cccc(C=[C]CCO)c1 + [H] (hydrogen atom) | 453 |
| C-H | O=C(O)c1cccc(C=C[CH]CO)c1 + [H] (hydrogen atom) | 350 |
| C-H | O=C(O)c1cccc(C=CC[CH]O)c1 + [H] (hydrogen atom) | 398 |
| O-H | [O]CCC=Cc1cccc(C(=O)O)c1 + [H] (hydrogen atom) | 444 |
| C-H | O=C(O)c1[c]c(C=CCCO)ccc1 + [H] (hydrogen atom) | 473 |

**N#CCNC(=O)C(N)CS**

| bond | radicals formed | bond dissociation enthalpy (kJ/mol) |
| --- | --- | --- |
| C-C | [C]#N + [CH2]NC(=O)C(N)CS | 459 |
| C-N | [CH2]C#N + [NH]C(=O)C(N)CS | 375 |
| C-N | N#CC[NH] + NC([C]=O)CS | 418 |
| C-C | N#CCN[C]=O + N[CH]CS | 355 |
| C-N | N#CCNC(=O)[CH]CS + [NH2] (amino radical) | 352 |
| C-C | N#CCNC(=O)[CH]N + [CH2]S | 308 |
| C-S | [CH2]C(N)C(=O)NCC#N + [SH] (sulfanyl radical) | 325 |
| C-H | N#C[CH]NC(=O)C(N)CS + [H] (hydrogen atom) | 353 |
| N-H | N#CC[N]C(=O)C(N)CS + [H] (hydrogen atom) | 473 |
| C-H | N#CCNC(=O)[C](N)CS + [H] (hydrogen atom) | 359 |
| N-H | N#CCNC(=O)C([NH])CS + [H] (hydrogen atom) | 432 |
| C-H | N#CCNC(=O)C(N)[CH]S + [H] (hydrogen atom) | 405 |
| S-H | N#CCNC(=O)C(N)C[S] + [H] (hydrogen atom) | 369 |

**CC(=O)CCCN(C)C**

| bond | radicals formed | bond dissociation enthalpy (kJ/mol) |
| --- | --- | --- |
| C-C | [CH3] (methyl radical) + CN(C)CCC[C]=O | 358 |
| C-C | C[C]=O (acetyl radical) + [CH2]CCN(C)C | 357 |
| C-C | [CH2]C(C)=O + [CH2]CN(C)C | 357 |
| C-C | [CH2]CC(C)=O + [CH2]N(C)C | 346 |
| C-N | [CH2]CCC(C)=O + C[N]C | 339 |
| C-N | C[N]CCCC(C)=O + [CH3] (methyl radical) | 328 |
| C-H | [CH2]C(=O)CCCN(C)C + [H] (hydrogen atom) | 404 |
| C-H | CC(=O)[CH]CCN(C)C + [H] (hydrogen atom) | 390 |
| C-H | CC(=O)C[CH]CN(C)C + [H] (hydrogen atom) | 417 |
| C-H | CC(=O)CC[CH]N(C)C + [H] (hydrogen atom) | 390 |
| C-H | [CH2]N(C)CCCC(C)=O + [H] (hydrogen atom) | 390 |

**O=C1CCC(Cl)CC1O**

| bond | radicals formed | bond dissociation enthalpy (kJ/mol) |
| --- | --- | --- |
| C-Cl | O=C1CC[CH]CC1O + [Cl] (chlorine atom) | 356 |
| C-O | O=C1[CH]CC(Cl)CC1 + [OH] (hydroxyl radical) | 377 |
| C-H | O=C1[CH]CC(Cl)CC1O + [H] (hydrogen atom) | 392 |
| C-H | O=C1C[CH]C(Cl)CC1O + [H] (hydrogen atom) | 411 |
| C-H | O=C1CC[C](Cl)CC1O + [H] (hydrogen atom) | 407 |
| C-H | O=C1CCC(Cl)[CH]C1O + [H] (hydrogen atom) | 415 |
| C-H | O=C1CCC(Cl)C[C]1O + [H] (hydrogen atom) | 330 |
| O-H | [O]C1CC(Cl)CCC1=O + [H] (hydrogen atom) | 453 |

**O=C(OCc1ccccc1)c1cccc(F)c1**

| bond | radicals formed | bond dissociation enthalpy (kJ/mol) |
| --- | --- | --- |
| C-O | O=[C]c1cccc(F)c1 + [O]Cc1ccccc1 | 422 |
| C-O | [O]C(=O)c1cccc(F)c1 + [CH2]c1ccccc1 (benzyl radical) | 323 |
| C-C | [CH2]OC(=O)c1cccc(F)c1 + [c]1ccccc1 (phenyl radical) | 426 |
| C-C | O=[C]OCc1ccccc1 + Fc1c[c]ccc1 | 448 |
| C-F | O=C(OCc1ccccc1)c1c[c]ccc1 + [F] (fluorine atom) | 528 |
| C-H | O=C(O[CH]c1ccccc1)c1cccc(F)c1 + [H] (hydrogen atom) | 361 |
| C-H | O=C(OCc1[c]cccc1)c1cccc(F)c1 + [H] (hydrogen atom) | 472 |
| C-H | O=C(OCc1c[c]ccc1)c1cccc(F)c1 + [H] (hydrogen atom) | 472 |
| C-H | O=C(OCc1cc[c]cc1)c1cccc(F)c1 + [H] (hydrogen atom) | 472 |
| C-H | O=C(OCc1ccccc1)c1[c]ccc(F)c1 + [H] (hydrogen atom) | 480 |
| C-H | O=C(OCc1ccccc1)c1c[c]cc(F)c1 + [H] (hydrogen atom) | 474 |
| C-H | O=C(OCc1ccccc1)c1cc[c]c(F)c1 + [H] (hydrogen atom) | 482 |
| C-H | O=C(OCc1ccccc1)c1[c]c(F)ccc1 + [H] (hydrogen atom) | 486 |